**Electron affinities of radicals, calculated (gas phase, 298.15 K, ±0.5 kcal/mol)**

{"radical": "C[N]c1coc(OC)c1", "anion": "C[N-]c1coc(OC)c1", "electron_affinity_kcal_per_mol": 26.8}
{"radical": "C[N]c1coc(F)c1", "anion": "C[N-]c1coc(F)c1", "electron_affinity_kcal_per_mol": 33.0}
{"radical": "C[N]c1cnsc1C", "anion": "C[N-]c1cnsc1C", "electron_affinity_kcal_per_mol": 34.9}
{"radical": "C[N]c1coc(CO)n1", "anion": "C[N-]c1coc(CO)n1", "electron_affinity_kcal_per_mol": 36.5}
{"radical": "CNc1coc(C[O])n1", "anion": "CNc1coc(C[O-])n1", "electron_affinity_kcal_per_mol": 50.7}